## Enthalpies of isomers (calculated, isolated molecules, 298.15 K, machine-learned potential, ±1.1 kJ/mol)

### C9H14O3

| isomer | enthalpy above the lowest of these (kJ/mol) |
| --- | --- |
| C=C[C@@H](O)C[C@@H](C=C)C(=O)OC | 1.5 |
| C=C[C@@H](O)C[C@H](C=C)C(=O)OC | 0.0 |

### C16H22N2S

| isomer | enthalpy above the lowest of these (kJ/mol) |
| --- | --- |
| C(=C\[C@@H]1CCCS[C@@H]2NCCC[C@H]12)/c1cccnc1 | 18.4 |
| C(=C/[C@@H]1CCCS[C@H]2NCCC[C@@H]12)/c1cccnc1 | 18.1 |
| C(=C/[C@@H]1CCCS[C@@H]2NCCC[C@@H]12)/c1cccnc1 | 9.1 |
| C(=C\[C@@H]1CCCS[C@@H]2NCCC[C@@H]12)/c1cccnc1 | 0.0 |

### C9H10N2O4S

| isomer | enthalpy above the lowest of these (kJ/mol) |
| --- | --- |
| C[S@@](=O)/C(Cc1ccc([N+](=O)[O-])cc1)=N/O | 1.8 |
| C[S@@](=O)/C(Cc1ccc([N+](=O)[O-])cc1)=N\O | 0.0 |